# Deprotonation enthalpies, computed (isolated molecules, 298.15 K, ±0.5 kcal/mol)

## CN(C)c1cnc(C(N)=O)nc1

ion formed	atom	deprotonation enthalpy (kcal/mol)
CN(C)c1cnc(C([NH-])=O)nc1	N	366.8

## O=C(O)CSCc1ccccc1

ion formed	atom	deprotonation enthalpy (kcal/mol)
O=C([O-])CSCc1ccccc1	O	336.7
O=C(O)[CH-]SCc1ccccc1	C	352.5

## CCC(Br)S(C)=O

ion formed	atom	deprotonation enthalpy (kcal/mol)
CC[C-](Br)S(C)=O	C	364.2
[CH2-]S(=O)C(Br)CC	C	369.6

## OCc1cc2ccc(C3CC3)cc2o1

ion formed	atom	deprotonation enthalpy (kcal/mol)
[O-]Cc1cc2ccc(C3CC3)cc2o1	O	365.7

## COc1ccc(-c2cc(C(F)(F)F)n[nH]2)cc1

ion formed	atom	deprotonation enthalpy (kcal/mol)
COc1ccc(-c2cc(C(F)(F)F)n[n-]2)cc1	N	335.4

## O=C(O)c1c[nH]c(C2CC2)n1

ion formed	atom	deprotonation enthalpy (kcal/mol)
O=C(O)c1c[n-]c(C2CC2)n1	N	331.0
O=C([O-])c1c[nH]c(C2CC2)n1	O	349.7

## O=C(O)n1ncnn1

ion formed	atom	deprotonation enthalpy (kcal/mol)
O=C([O-])n1ncnn1	O	315.4